**Bond dissociation enthalpies (computed, gas phase, 298.15 K, some bonds left out, machine-learned potential, ±0.03 eV)**

**CC(=O)Oc1ccc(OC(C)=O)[nH]1**

bond: radicals formed, bond dissociation enthalpy (eV)
- C-C: methyl radical ([CH3]) + CC(=O)Oc1ccc(O[C]=O)[nH]1, 4.109
- C-O: acetyl radical (C[C]=O) + CC(=O)Oc1ccc([O])[nH]1, 2.411
- C-O: CC([O])=O + CC(=O)Oc1cc[c][nH]1, 4.541
- C-H: [CH2]C(=O)Oc1ccc(OC(C)=O)[nH]1 + hydrogen atom ([H]), 4.258
- C-H: CC(=O)Oc1[c]cc(OC(C)=O)[nH]1 + hydrogen atom ([H]), 5.244
- N-H: CC(=O)OC1=CC=C(OC(C)=O)[N]1 + hydrogen atom ([H]), 3.534

**CC(C)(C)c1cc(-c2ccccc2)nc(C#N)n1**

- C-C: tert-butyl radical (C[C](C)C) + N#Cc1n[c]cc(-c2ccccc2)n1, 4.293
- C-C: CC(C)(C)c1c[c]nc(C#N)n1 + phenyl radical ([c]1ccccc1), 5.027
- C-C: CC(C)(C)c1cc(-c2ccccc2)n[c]n1 + [C]#N, 5.431
- C-H: [CH2]C(C)(C)c1cc(-c2ccccc2)nc(C#N)n1 + hydrogen atom ([H]), 4.442
- C-H: CC(C)(C)c1[c]c(-c2ccccc2)nc(C#N)n1 + hydrogen atom ([H]), 4.864
- C-H: CC(C)(C)c1cc(-c2[c]cccc2)nc(C#N)n1 + hydrogen atom ([H]), 4.836
- C-H: CC(C)(C)c1cc(-c2c[c]ccc2)nc(C#N)n1 + hydrogen atom ([H]), 4.899
- C-H: CC(C)(C)c1cc(-c2cc[c]cc2)nc(C#N)n1 + hydrogen atom ([H]), 4.902